**Acidities, computed (isolated molecules, 298.15 K, ±0.5 kcal/mol)**

NCNC(=O)C(N)Br:

| ion formed | atom | deprotonation enthalpy (kcal/mol) |
| --- | --- | --- |
| NC[N-]C(=O)C(N)Br | N | 344.9 |

NCNC(=O)C(N)CN:

| ion formed | atom | deprotonation enthalpy (kcal/mol) |
| --- | --- | --- |
| NC[N-]C(=O)C(N)CN | N | 351.7 |
| NCNC(=O)[C-](N)CN | C | 370.4 |
| [NH-]C(CN)C(=O)NCN | N | 371.0 |
| [NH-]CNC(=O)C(N)CN | N | 380.6 |

NCNC(=O)C(N)N:

| ion formed | atom | deprotonation enthalpy (kcal/mol) |
| --- | --- | --- |
| NC[N-]C(=O)C(N)N | N | 353.1 |
| NCNC(=O)[C-](N)N | C | 375.2 |
| [NH-]C(N)C(=O)NCN | N | 377.4 |
| [NH-]CNC(=O)C(N)N | N | 384.4 |

NCNC(=O)C(N)O:

| ion formed | atom | deprotonation enthalpy (kcal/mol) |
| --- | --- | --- |
| NC[N-]C(=O)C(N)O | N | 349.6 |
| NCNC(=O)C(N)[O-] | O | 358.1 |
| [NH-]C(O)C(=O)NCN | N | 373.5 |
| NCNC(=O)[C-](N)O | C | 375.0 |
| [NH-]CNC(=O)C(N)O | N | 380.0 |

C#CC(N)C(=O)OC:

| ion formed | atom | deprotonation enthalpy (kcal/mol) |
| --- | --- | --- |
| C#C[C-](N)C(=O)OC | C | 353.7 |
| [C-]#CC(N)C(=O)OC | C | 370.7 |
| C#CC([NH-])C(=O)OC | N | 381.7 |

C#CC(N)C(=O)OCN:

| ion formed | atom | deprotonation enthalpy (kcal/mol) |
| --- | --- | --- |
| C#C[C-](N)C(=O)OCN | C | 352.3 |
| [C-]#CC(N)C(=O)OCN | C | 369.7 |
| C#CC([NH-])C(=O)OCN | N | 375.2 |

C#CCOC(=O)C(N)F:

| ion formed | atom | deprotonation enthalpy (kcal/mol) |
| --- | --- | --- |
| [C-]#CCOC(=O)C(N)F | C | 367.9 |
| C#CCOC(=O)[C-](N)F | C | 371.2 |

C#CCOC(=O)C(N)O:

| ion formed | atom | deprotonation enthalpy (kcal/mol) |
| --- | --- | --- |
| C#CCOC(=O)C(N)[O-] | O | 360.1 |
| [C-]#CCOC(=O)C(N)O | C | 367.1 |
| C#CCOC(=O)[C-](N)O | C | 369.2 |
| C#CCOC(=O)C([NH-])O | N | 372.9 |